Computed reaction enthalpies from bond strengths (isolated molecules, 298.15 K, bond dissociation enthalpies in kcal/mol, ±0.5 kcal/mol)

CCCCCCOC(C)=O + OO → CC(=O)OCCCCC(C)O + O: ΔH -65.0 kcal/mol
  broken: C-H in CCCCCCOC(C)=O 98.7, O-O in OO 50.1
  formed: C-O in CC(=O)OCCCCC(C)O 95.2, H-O in O 118.6